Tautomeric equilibria (calculated, gas phase, 298.15 K, ±0.018 eV):

tautomer A: tautomer B; ΔH (A to B) (eV); ΔG (A to B) (eV); B at equilibrium (%)
NC(=O)N1CCC(S)C1: N=C(O)N1CCC(S)C1; 0.645; 0.652; <1